# Reaction enthalpies from bond strengths, computed (gas phase, 298.15 K, bond dissociation enthalpies in kJ/mol, from a machine-learned potential, ±2 kJ/mol)

CNC(=O)C(N)c1ccco1 + chloromethane, CCl -> CNC(=O)C(C)c1ccco1 + NCl: ΔH 81.5 kJ/mol
  broken: C-N in CNC(=O)C(N)c1ccco1 282.9, C-Cl in chloromethane, CCl 349.7
  formed: C-C in CNC(=O)C(C)c1ccco1 294.7, N-Cl in NCl 256.4